# Conformers (calculated, isolated molecules, atoms numbered as in the SMILES, hydrogens last, from a machine-learned potential, ±0.004 eV)

## COCCc1ccccc1C(=O)Nc1ccnnn1

conformer: shape | energy above the lowest (eV)
- 1: C1-O2-C3-C4 -178°; O2-C3-C4-C5 63°; C3-C4-C5-C6 95°; C9-C10-C11-O12 125°; C10-C11-N13-C14 -169° | 0.000
- 2: C1-O2-C3-C4 177°; O2-C3-C4-C5 -65°; C3-C4-C5-C6 86°; C9-C10-C11-O12 -138°; C10-C11-N13-C14 -177° | 0.037
- 3: C1-O2-C3-C4 -176°; O2-C3-C4-C5 62°; C3-C4-C5-C6 -106°; C9-C10-C11-O12 -136°; C10-C11-N13-C14 -180° | 0.057
- 4: C1-O2-C3-C4 -179°; O2-C3-C4-C5 -177°; C3-C4-C5-C6 85°; C9-C10-C11-O12 -136°; C10-C11-N13-C14 -176° | 0.062
- 5: C1-O2-C3-C4 -179°; O2-C3-C4-C5 -179°; C3-C4-C5-C6 106°; C9-C10-C11-O12 133°; C10-C11-N13-C14 178° | 0.085

## COCCc1cn[nH]c1N(C)c1cc(F)cc2nc(C)sc12

- 1: C1-O2-C3-C4 177°; O2-C3-C4-C5 -65°; C3-C4-C5-C6 70°; N8-C9-N10-C11 24°; C9-N10-C12-C13 28° | 0.000
- 2: C1-O2-C3-C4 177°; O2-C3-C4-C5 -65°; C3-C4-C5-C6 72°; N8-C9-N10-C11 26°; C9-N10-C12-C13 28° | 0.000
- 3: C1-O2-C3-C4 176°; O2-C3-C4-C5 176°; C3-C4-C5-C6 -78°; N8-C9-N10-C11 -26°; C9-N10-C12-C13 147° | 0.006
- 4: C1-O2-C3-C4 -174°; O2-C3-C4-C5 173°; C3-C4-C5-C6 90°; N8-C9-N10-C11 95°; C9-N10-C12-C13 60° | 0.011
- 5: C1-O2-C3-C4 -180°; O2-C3-C4-C5 64°; C3-C4-C5-C6 55°; N8-C9-N10-C11 16°; C9-N10-C12-C13 28° | 0.018

## COCCc1nc(C)n[nH]1

- 1: C1-O2-C3-C4 180°; O2-C3-C4-C5 64°; C3-C4-C5-N6 138°; hydrogen bond N10-H···O2 2.22 Å | 0.000
- 2: C1-O2-C3-C4 -76°; O2-C3-C4-C5 -60°; C3-C4-C5-N6 -150°; hydrogen bond N10-H···O2 2.17 Å | 0.084
- 3: C1-O2-C3-C4 180°; O2-C3-C4-C5 180°; C3-C4-C5-N6 0° | 0.157

## COCCc1ncc(Br)c(OC#N)c1OC(F)(F)F

- 1: C1-O2-C3-C4 -177°; O2-C3-C4-C5 62°; C3-C4-C5-N6 62°; C8-C10-O11-C12 64°; C10-C14-O15-C16 90° | 0.000
- 2: C1-O2-C3-C4 -176°; O2-C3-C4-C5 61°; C3-C4-C5-N6 81°; C8-C10-O11-C12 -64°; C10-C14-O15-C16 -65° | 0.022
- 3: C1-O2-C3-C4 177°; O2-C3-C4-C5 -56°; C3-C4-C5-N6 110°; C8-C10-O11-C12 -136°; C10-C14-O15-C16 87° | 0.045
- 4: C1-O2-C3-C4 178°; O2-C3-C4-C5 -59°; C3-C4-C5-N6 -65°; C8-C10-O11-C12 -118°; C10-C14-O15-C16 87° | 0.046
- 5: C1-O2-C3-C4 179°; O2-C3-C4-C5 -179°; C3-C4-C5-N6 86°; C8-C10-O11-C12 64°; C10-C14-O15-C16 88° | 0.056